Calculated conformers (isolated molecules, atoms numbered as in the SMILES, hydrogens last, from a machine-learned potential, ±0.1 kcal/mol):

O=C(CNCc1ccoc1C(=O)O)Nc1coc(NO)c1S:

conformer  shape                                                                                                                           ΔE (kcal/mol)
1          O1-C2-C3-N4 -156°; C2-C3-N4-C5 87°; C3-N4-C5-C6 -79°; N4-C5-C6-C7 89°; O9-C10-C11-O12 -5°                                       0.00
2          O1-C2-C3-N4 -162°; C2-C3-N4-C5 82°; C3-N4-C5-C6 -170°; N4-C5-C6-C7 113°; O9-C10-C11-O12 -175°; hydrogen bond N4-H···O12 2.22 Å  3.38
3          O1-C2-C3-N4 165°; C2-C3-N4-C5 165°; C3-N4-C5-C6 -179°; N4-C5-C6-C7 112°; O9-C10-C11-O12 -175°; hydrogen bond N4-H···O12 2.21 Å  3.41
4          O1-C2-C3-N4 -107°; C2-C3-N4-C5 62°; C3-N4-C5-C6 -67°; N4-C5-C6-C7 129°; O9-C10-C11-O12 -177°; hydrogen bond N4-H···O12 2.12 Å   3.52
5          O1-C2-C3-N4 112°; C2-C3-N4-C5 -65°; C3-N4-C5-C6 63°; N4-C5-C6-C7 -126°; O9-C10-C11-O12 177°; hydrogen bond N4-H···O12 2.18 Å    3.52

O=C(CNO)N1CC[C@@H](Oc2ccc(S(=O)(=O)NC(F)F)nn2)C1:

conformer  shape                                                                                                                    ΔE (kcal/mol)
1          O1-C2-C3-N4 -98°; C2-C3-N4-O5 176°; C3-N4-O5-H28 105°; O1-C2-N6-C7 11°; C8-C9-O10-C11 173°                               0.00
2          O1-C2-C3-N4 27°; C2-C3-N4-O5 70°; C3-N4-O5-H28 128°; O1-C2-N6-C7 1°; C8-C9-O10-C11 -80°                                  1.31
3          O1-C2-C3-N4 53°; C2-C3-N4-O5 63°; C3-N4-O5-H28 130°; O1-C2-N6-C7 -170°; C8-C9-O10-C11 -78°                               2.21
4          O1-C2-C3-N4 -91°; C2-C3-N4-O5 170°; C3-N4-O5-H28 128°; O1-C2-N6-C7 4°; C8-C9-O10-C11 -79°                                2.70
5          O1-C2-C3-N4 6°; C2-C3-N4-O5 -70°; C3-N4-O5-H28 87°; O1-C2-N6-C7 1°; C8-C9-O10-C11 -172°; hydrogen bond O5-H···O1 2.17 Å  3.25

O=C(CNO)Nc1cnc(NO)o1:

conformer  shape                                                                                                                                                      ΔE (kcal/mol)
1          O1-C2-C3-N4 160°; C2-C3-N4-O5 -83°; C3-N4-O5-H17 125°; O1-C2-N6-C7 0°; C2-N6-C7-C8 1°                                                                      0.00
2          O1-C2-C3-N4 151°; C2-C3-N4-O5 63°; C3-N4-O5-H17 122°; O1-C2-N6-C7 1°; C2-N6-C7-C8 -1°; hydrogen bond N6-H···O5 1.95 Å                                      0.86
3          O1-C2-C3-N4 -158°; C2-C3-N4-O5 -172°; C3-N4-O5-H17 126°; O1-C2-N6-C7 -1°; C2-N6-C7-C8 1°                                                                   1.60
4          O1-C2-C3-N4 -151°; C2-C3-N4-O5 -63°; C3-N4-O5-H17 -123°; O1-C2-N6-C7 -1°; C2-N6-C7-C8 3°; hydrogen bond N6-H···O5 1.94 Å; hydrogen bond O12-H···N9 2.06 Å  2.73
5          O1-C2-C3-N4 -159°; C2-C3-N4-O5 -170°; C3-N4-O5-H17 126°; O1-C2-N6-C7 -1°; C2-N6-C7-C8 1°; hydrogen bond O12-H···N9 2.06 Å                                  3.55

O=C(CNO)c1cc(C(=O)O)c2snnc2c1:

conformer  shape                                                                                                                  ΔE (kcal/mol)
1          O1-C2-C3-N4 18°; C2-C3-N4-O5 69°; C3-N4-O5-H21 126°; O1-C2-C6-C7 -6°; C7-C8-C9-O10 -180°                               0.00
2          O1-C2-C3-N4 5°; C2-C3-N4-O5 -73°; C3-N4-O5-H21 99°; O1-C2-C6-C7 -2°; C7-C8-C9-O10 180°                                 0.43
3          O1-C2-C3-N4 19°; C2-C3-N4-O5 70°; C3-N4-O5-H21 126°; O1-C2-C6-C7 174°; C7-C8-C9-O10 -180°                              0.60
4          O1-C2-C3-N4 2°; C2-C3-N4-O5 62°; C3-N4-O5-H21 -65°; O1-C2-C6-C7 1°; C7-C8-C9-O10 179°; hydrogen bond O5-H···O1 2.10 Å  0.65
5          O1-C2-C3-N4 13°; C2-C3-N4-O5 -155°; C3-N4-O5-H21 -127°; O1-C2-C6-C7 173°; C7-C8-C9-O10 180°                            1.03

O=C(CNS(=O)(=O)[C@@H]1CN1C#Cc1ccccc1)c1ccoc1:

conformer  shape                                                                                       ΔE (kcal/mol)
1          O1-C2-C3-N4 -29°; C2-C3-N4-S5 -107°; C3-N4-S5-O6 -45°; N4-S5-C8-C9 37°; O1-C2-C19-C20 173°  0.00
2          O1-C2-C3-N4 3°; C2-C3-N4-S5 -145°; C3-N4-S5-O6 23°; N4-S5-C8-C9 133°; O1-C2-C19-C20 -179°   0.79
3          O1-C2-C3-N4 -9°; C2-C3-N4-S5 -89°; C3-N4-S5-O6 23°; N4-S5-C8-C9 156°; O1-C2-C19-C20 -174°   1.28
4          O1-C2-C3-N4 1°; C2-C3-N4-S5 -87°; C3-N4-S5-O6 -163°; N4-S5-C8-C9 131°; O1-C2-C19-C20 -2°    1.88
5          O1-C2-C3-N4 13°; C2-C3-N4-S5 -166°; C3-N4-S5-O6 -177°; N4-S5-C8-C9 129°; O1-C2-C19-C20 3°   2.11

O=C(CNS(=O)(=O)c1nnccc1O)c1nccs1:

conformer  shape                                                                                                                                                            ΔE (kcal/mol)
1          O1-C2-C3-N4 19°; C2-C3-N4-S5 99°; C3-N4-S5-O6 49°; N4-S5-C8-N9 55°; C12-C13-O14-H25 -176°; hydrogen bond O14-H···O7 1.77 Å                                       0.00
2          O1-C2-C3-N4 126°; C2-C3-N4-S5 -78°; C3-N4-S5-O6 -176°; N4-S5-C8-N9 57°; C12-C13-O14-H25 -177°; hydrogen bond N4-H···N16 2.28 Å; hydrogen bond O14-H···O7 1.77 Å  0.49
3          O1-C2-C3-N4 7°; C2-C3-N4-S5 -161°; C3-N4-S5-O6 177°; N4-S5-C8-N9 42°; C12-C13-O14-H25 -173°; hydrogen bond O14-H···O7 1.80 Å                                     1.71